# Bond dissociation enthalpies, calculated (gas phase, 298.15 K, some bonds left out, ±2 kJ/mol)

## O=[N+]([O-])C=CCC(F)(F)F

bond	radicals formed	bond dissociation enthalpy (kJ/mol)
C-C	[CH]=C[N+](=O)[O-] + [CH2]C(F)(F)F	439.5
C-C	[CH2]C=C[N+](=O)[O-] + F[C](F)F	347.2
C-F	O=[N+]([O-])C=CC[C](F)F + fluorine atom, [F]	533.0
C-H	O=[N+]([O-])[C]=CCC(F)(F)F + hydrogen atom, [H]	490.5
C-H	O=[N+]([O-])C=[C]CC(F)(F)F + hydrogen atom, [H]	463.6
C-H	O=[N+]([O-])C=C[CH]C(F)(F)F + hydrogen atom, [H]	372.0
C-N	O=[N+][O-] + [CH]=CCC(F)(F)F	294.1

## C=C(O)c1n[nH]cc1O

bond	radicals formed	bond dissociation enthalpy (kJ/mol)
C-O	C=[C]c1n[nH]cc1O + hydroxyl radical, [OH]	450.8
C-C	C=[C]O + Oc1[c]n[nH]c1	521.5
C-O	C=C(O)c1[c]c[nH]n1 + hydroxyl radical, [OH]	475.8
C-H	[CH]=C(O)c1n[nH]cc1O + hydrogen atom, [H]	477.9
O-H	C=C([O])c1n[nH]cc1O + hydrogen atom, [H]	333.7
N-H	C=C(O)C1=N[N]C=C1O + hydrogen atom, [H]	403.0
C-H	C=C(O)c1n[nH][c]c1O + hydrogen atom, [H]	506.4
O-H	C=C(O)c1n[nH]cc1[O] + hydrogen atom, [H]	339.5

## CN(C)C(O)C(=O)OCCc1ccccc1

bond	radicals formed	bond dissociation enthalpy (kJ/mol)
C-N	methyl radical, [CH3] + C[N]C(O)C(=O)OCCc1ccccc1	339.5
C-N	C[N]C + O=C([CH]O)OCCc1ccccc1	285.0
C-O	CN(C)[CH]C(=O)OCCc1ccccc1 + hydroxyl radical, [OH]	339.9
C-C	CN(C)[CH]O + O=[C]OCCc1ccccc1	365.3
C-O	CN(C)C(O)[C]=O + [O]CCc1ccccc1	423.6
C-C	[CH2]OC(=O)C(O)N(C)C + benzyl radical, [CH2]c1ccccc1	328.0
C-C	[CH2]COC(=O)C(O)N(C)C + phenyl radical, [c]1ccccc1	434.5
C-H	[CH2]N(C)C(O)C(=O)OCCc1ccccc1 + hydrogen atom, [H]	392.7
C-H	CN(C)[C](O)C(=O)OCCc1ccccc1 + hydrogen atom, [H]	335.5
O-H	CN(C)C([O])C(=O)OCCc1ccccc1 + hydrogen atom, [H]	461.6
C-H	CN(C)C(O)C(=O)O[CH]Cc1ccccc1 + hydrogen atom, [H]	408.1
C-H	CN(C)C(O)C(=O)OC[CH]c1ccccc1 + hydrogen atom, [H]	375.0
C-H	CN(C)C(O)C(=O)OCCc1[c]cccc1 + hydrogen atom, [H]	472.9
C-H	CN(C)C(O)C(=O)OCCc1c[c]ccc1 + hydrogen atom, [H]	471.4
C-H	CN(C)C(O)C(=O)OCCc1cc[c]cc1 + hydrogen atom, [H]	468.0

## C=CC1CCC1C1CC1

bond	radicals formed	bond dissociation enthalpy (kJ/mol)
C-C	vinyl radical, [CH]=C + [CH]1CCC1C1CC1	429.1
C-C	C=CC1[CH]CC1 + [CH]1CC1	420.8
C-H	[CH]=CC1CCC1C1CC1 + hydrogen atom, [H]	465.1
C-H	C=[C]C1CCC1C1CC1 + hydrogen atom, [H]	449.8
C-H	C=C[C]1CCC1C1CC1 + hydrogen atom, [H]	355.6
C-H	C=CC1[CH]CC1C1CC1 + hydrogen atom, [H]	421.8
C-H	C=CC1C[CH]C1C1CC1 + hydrogen atom, [H]	421.7
C-H	C=CC1CC[C]1C1CC1 + hydrogen atom, [H]	406.0
C-H	C=CC1CCC1[C]1CC1 + hydrogen atom, [H]	443.0
C-H	C=CC1CCC1C1[CH]C1 + hydrogen atom, [H]	455.4

## COc1ccnnc1

bond	radicals formed	bond dissociation enthalpy (kJ/mol)
C-O	methyl radical, [CH3] + [O]c1ccnnc1	302.1
C-O	methoxy radical, C[O] + [c]1ccnnc1	426.8
C-H	[CH2]Oc1ccnnc1 + hydrogen atom, [H]	413.7
C-H	COc1[c]cnnc1 + hydrogen atom, [H]	466.6
C-H	COc1c[c]nnc1 + hydrogen atom, [H]	453.2
C-H	COc1[c]nncc1 + hydrogen atom, [H]	448.2

## COc1cnc(N(C)C)cn1

bond	radicals formed	bond dissociation enthalpy (kJ/mol)
C-O	methyl radical, [CH3] + CN(C)c1cnc([O])cn1	258.1
C-O	methoxy radical, C[O] + CN(C)c1cn[c]cn1	430.1
C-N	COc1cn[c]cn1 + C[N]C	399.5
C-N	C[N]c1cnc(OC)cn1 + methyl radical, [CH3]	292.4
C-H	[CH2]Oc1cnc(N(C)C)cn1 + hydrogen atom, [H]	409.9
C-H	COc1[c]nc(N(C)C)cn1 + hydrogen atom, [H]	448.1
C-H	[CH2]N(C)c1cnc(OC)cn1 + hydrogen atom, [H]	379.5
C-H	COc1cnc(N(C)C)[c]n1 + hydrogen atom, [H]	442.2

## OCc1cccc(Br)n1

bond	radicals formed	bond dissociation enthalpy (kJ/mol)
C-O	hydroxyl radical, [OH] + [CH2]c1cccc(Br)n1	350.6
C-C	[CH2]O + Brc1ccc[c]n1	411.8
C-Br	OCc1ccc[c]n1 + bromine atom, [Br]	327.3
O-H	[O]Cc1cccc(Br)n1 + hydrogen atom, [H]	443.8
C-H	O[CH]c1cccc(Br)n1 + hydrogen atom, [H]	330.0
C-H	OCc1[c]ccc(Br)n1 + hydrogen atom, [H]	477.7
C-H	OCc1c[c]cc(Br)n1 + hydrogen atom, [H]	471.2
C-H	OCc1cc[c]c(Br)n1 + hydrogen atom, [H]	481.9